## Calculated acidities (isolated molecules, 298.15 K, machine-learned potential, ±0.5 kcal/mol)

### C=CC=C(O)C=O

ion formed: atom; deprotonation enthalpy (kcal/mol)
- C=CC=C([O-])C=O: O; 344.1

### C=CC=C(S)C=O

- C=CC=C([S-])C=O: S; 333.4

### C=CC=CC(=O)C(N)=O

- C=CC=CC(=O)C([NH-])=O: N; 354.6

### C=CC=CC(=O)C1CO1

- C=CC=CC(=O)[C-]1CO1: C; 370.7